Bond dissociation enthalpies (computed, gas phase, 298.15 K, some bonds left out, ±0.5 kcal/mol)

**Oc1cccc(CCc2ccccc2)c1**

bond	radicals formed	bond dissociation enthalpy (kcal/mol)
C-O	hydroxyl radical, [OH] + [c]1cccc(CCc2ccccc2)c1	111.7
C-C	Oc1c[c]ccc1 + [CH2]Cc1ccccc1	104.5
C-C	[CH2]c1cccc(O)c1 + benzyl radical, [CH2]c1ccccc1	66.6
C-C	[CH2]Cc1cccc(O)c1 + phenyl radical, [c]1ccccc1	104.2
O-H	[O]c1cccc(CCc2ccccc2)c1 + hydrogen atom, [H]	87.4
C-H	Oc1[c]ccc(CCc2ccccc2)c1 + hydrogen atom, [H]	113.9
C-H	Oc1c[c]cc(CCc2ccccc2)c1 + hydrogen atom, [H]	112.5
C-H	Oc1cc[c]c(CCc2ccccc2)c1 + hydrogen atom, [H]	113.5
C-H	Oc1cccc([CH]Cc2ccccc2)c1 + hydrogen atom, [H]	89.2
C-H	Oc1cccc(C[CH]c2ccccc2)c1 + hydrogen atom, [H]	89.3
C-H	Oc1cccc(CCc2[c]cccc2)c1 + hydrogen atom, [H]	112.4
C-H	Oc1cccc(CCc2c[c]ccc2)c1 + hydrogen atom, [H]	112.4
C-H	Oc1cccc(CCc2cc[c]cc2)c1 + hydrogen atom, [H]	112.8
C-H	Oc1[c]c(CCc2ccccc2)ccc1 + hydrogen atom, [H]	113.5

**OC(CF)CBr**

bond	radicals formed	bond dissociation enthalpy (kcal/mol)
C-O	hydroxyl radical, [OH] + FC[CH]CBr	93.8
C-C	O[CH]CBr + [CH2]F	84.8
C-F	[CH2]C(O)CBr + fluorine atom, [F]	112.4
C-C	O[CH]CF + [CH2]Br	86.5
C-Br	[CH2]C(O)CF + bromine atom, [Br]	71.2
O-H	[O]C(CF)CBr + hydrogen atom, [H]	108.9
C-H	O[C](CF)CBr + hydrogen atom, [H]	90.8
C-H	OC([CH]F)CBr + hydrogen atom, [H]	101.0
C-H	OC([CH]Br)CF + hydrogen atom, [H]	100.3

**CC(C)(C)N1CC1CCl**

bond	radicals formed	bond dissociation enthalpy (kcal/mol)
C-C	methyl radical, [CH3] + C[C](C)N1CC1CCl	82.6
C-N	tert-butyl radical, C[C](C)C + ClCC1C[N]1	79.2
C-C	CC(C)(C)N1[CH]C1 + [CH2]Cl	94.1
C-Cl	[CH2]C1CN1C(C)(C)C + chlorine atom, [Cl]	83.2
C-H	[CH2]C(C)(C)N1CC1CCl + hydrogen atom, [H]	101.3
C-H	CC(C)(C)N1[CH]C1CCl + hydrogen atom, [H]	102.5
C-H	CC(C)(C)N1C[C]1CCl + hydrogen atom, [H]	102.7
C-H	CC(C)(C)N1CC1[CH]Cl + hydrogen atom, [H]	96.9

**O=CC1CCCCN1**

bond	radicals formed	bond dissociation enthalpy (kcal/mol)
C-C	formyl radical, [CH]=O + [CH]1CCCCN1	75.5
C-H	O=[C]C1CCCCN1 + hydrogen atom, [H]	87.7
C-H	O=CC1C[CH]CCN1 + hydrogen atom, [H]	98.3
C-H	O=CC1CC[CH]CN1 + hydrogen atom, [H]	99.9
C-H	O=CC1CCC[CH]N1 + hydrogen atom, [H]	92.5
N-H	O=CC1CCCC[N]1 + hydrogen atom, [H]	94.6

**CC(=O)CNC(=O)CS(C)(=O)=O**

bond	radicals formed	bond dissociation enthalpy (kcal/mol)
C-C	methyl radical, [CH3] + CS(=O)(=O)CC(=O)NC[C]=O	86.8
C-C	acetyl radical, C[C]=O + [CH2]NC(=O)CS(C)(=O)=O	79.2
C-N	[CH2]C(C)=O + CS(=O)(=O)CC([NH])=O	95.5
C-N	CC(=O)C[NH] + CS(=O)(=O)C[C]=O	103.8
C-C	CC(=O)CN[C]=O + [CH2]S(C)(=O)=O	93.0
C-S	[CH2]C(=O)NCC(C)=O + C[S](=O)=O	70.0
C-S	CC(=O)CNC(=O)C[S](=O)=O + methyl radical, [CH3]	76.5
C-H	[CH2]C(=O)CNC(=O)CS(C)(=O)=O + hydrogen atom, [H]	96.8
C-H	CC(=O)[CH]NC(=O)CS(C)(=O)=O + hydrogen atom, [H]	85.2
N-H	CC(=O)C[N]C(=O)CS(C)(=O)=O + hydrogen atom, [H]	113.2
C-H	CC(=O)CNC(=O)[CH]S(C)(=O)=O + hydrogen atom, [H]	100.5
C-H	[CH2]S(=O)(=O)CC(=O)NCC(C)=O + hydrogen atom, [H]	104.9

**CCN(C)c1nnsn1**

bond	radicals formed	bond dissociation enthalpy (kcal/mol)
C-C	methyl radical, [CH3] + [CH2]N(C)c1nnsn1	82.8
C-N	ethyl radical, [CH2]C + C[N]c1nnsn1	79.7
C-N	CC[N]c1nnsn1 + methyl radical, [CH3]	79.0
C-N	CC[N]C + [c]1nnsn1	107.1
C-H	[CH2]CN(C)c1nnsn1 + hydrogen atom, [H]	102.4
C-H	C[CH]N(C)c1nnsn1 + hydrogen atom, [H]	95.1
C-H	[CH2]N(CC)c1nnsn1 + hydrogen atom, [H]	91.9